Reaction thermochemistry, computed (isolated molecules, 298.15 K, ±0.4 to 1 kcal/mol):

reaction	reaction enthalpy (kcal/mol)
C#CCC=[N+](C)[O-] + hydrogen ([H][H]) → C=CCC=[N+](C)[O-]	-40.5
C#CCS + methane (C) → acetylene (C#C) + CCS	4.5
N#Cc1ccc(-c2ccccc2)c(C2CC2)c1 + chlorine (ClCl) → N#Cc1ccc(-c2ccc(Cl)cc2)c(C2CC2)c1 + hydrogen chloride (Cl)	-29.2
CS(=O)CC(N)(C#N)C1CCC1 + methane (C) → CCS(C)=O + N#CC(N)C1CCC1	4.7
CCC1CC(O)CO1 → CCC1CC(=O)CO1 + hydrogen ([H][H])	14.3
COC(=O)CC(=O)Nc1cccc(C(C)C)c1 + nitric acid (O[N+](=O)[O-]) → COC(=O)CC(=O)Nc1cc(C(C)C)ccc1[N+](=O)[O-] + water (O)	-27.9
COC(=O)CNS(C)(=O)=O + methane (C) → CCNS(C)(=O)=O + methyl formate (COC=O)	8.3
COC(=O)COC(=O)CN + water (O) → methanol (CO) + NCC(=O)OCC(=O)O	5.2